Bond dissociation enthalpies, calculated (gas phase, 298.15 K, from a machine-learned potential, ±0.02 eV)

Fc1cncc(C(F)(F)F)c1

| bond | radicals formed | bond dissociation enthalpy (eV) |
| --- | --- | --- |
| C-F | [F] (fluorine atom) + FC(F)(F)c1c[c]cnc1 | 5.429 |
| C-F | F[C](F)c1cncc(F)c1 + [F] (fluorine atom) | 5.130 |
| C-H | Fc1[c]c(C(F)(F)F)cnc1 + [H] (hydrogen atom) | 5.045 |
| C-H | Fc1cn[c]c(C(F)(F)F)c1 + [H] (hydrogen atom) | 4.737 |
| C-C | Fc1c[c]cnc1 + F[C](F)F | 4.711 |
| C-H | Fc1[c]ncc(C(F)(F)F)c1 + [H] (hydrogen atom) | 4.710 |

CC(O)C1CO1

| bond | radicals formed | bond dissociation enthalpy (eV) |
| --- | --- | --- |
| O-H | CC([O])C1CO1 + [H] (hydrogen atom) | 4.696 |
| C-H | CC(O)C1[CH]O1 + [H] (hydrogen atom) | 4.537 |
| C-H | CC(O)[C]1CO1 + [H] (hydrogen atom) | 4.501 |
| C-H | [CH2]C(O)C1CO1 + [H] (hydrogen atom) | 4.467 |
| C-O | C[CH]C1CO1 + [OH] (hydroxyl radical) | 4.097 |
| C-C | C[CH]O + [CH]1CO1 | 4.094 |
| C-H | C[C](O)C1CO1 + [H] (hydrogen atom) | 3.988 |
| C-C | [CH3] (methyl radical) + O[CH]C1CO1 | 3.689 |